# Enthalpies of homolysis, computed (isolated molecules, 298.15 K, machine-learned potential, ±2 kJ/mol)

## CC(C)(F)CS(C)(=O)=O

{"bond": "C-S", "radicals_formed": "[CH2]C(C)(C)F + C[S](=O)=O", "enthalpy_of_homolysis_kj_per_mol": 299}
{"bond": "C-S", "radicals_formed": "CC(C)(F)C[S](=O)=O + [CH3]", "enthalpy_of_homolysis_kj_per_mol": 303}
{"bond": "C-C", "radicals_formed": "[CH3] + C[C](F)CS(C)(=O)=O", "enthalpy_of_homolysis_kj_per_mol": 369}
{"bond": "C-C", "radicals_formed": "C[C](C)F + [CH2]S(C)(=O)=O", "enthalpy_of_homolysis_kj_per_mol": 382}
{"bond": "C-H", "radicals_formed": "CC(C)(F)[CH]S(C)(=O)=O + [H]", "enthalpy_of_homolysis_kj_per_mol": 426}
{"bond": "C-H", "radicals_formed": "[CH2]C(C)(F)CS(C)(=O)=O + [H]", "enthalpy_of_homolysis_kj_per_mol": 432}
{"bond": "C-H", "radicals_formed": "[CH2]S(=O)(=O)CC(C)(C)F + [H]", "enthalpy_of_homolysis_kj_per_mol": 438}
{"bond": "C-F", "radicals_formed": "C[C](C)CS(C)(=O)=O + [F]", "enthalpy_of_homolysis_kj_per_mol": 470}

## C#CC1=CCCS1(=O)=O

{"bond": "C-H", "radicals_formed": "C#CC1=C[CH]CS1(=O)=O + [H]", "enthalpy_of_homolysis_kj_per_mol": 341}
{"bond": "C-H", "radicals_formed": "C#CC1=CC[CH]S1(=O)=O + [H]", "enthalpy_of_homolysis_kj_per_mol": 416}
{"bond": "C-H", "radicals_formed": "C#CC1=[C]CCS1(=O)=O + [H]", "enthalpy_of_homolysis_kj_per_mol": 472}
{"bond": "C-H", "radicals_formed": "[C]#CC1=CCCS1(=O)=O + [H]", "enthalpy_of_homolysis_kj_per_mol": 556}
{"bond": "C-C", "radicals_formed": "[C]#C + O=S1(=O)[C]=CCC1", "enthalpy_of_homolysis_kj_per_mol": 597}

## CC1CN(CO)CCO1

{"bond": "C-N", "radicals_formed": "CC1C[N]CCO1 + [CH2]O", "enthalpy_of_homolysis_kj_per_mol": 343}
{"bond": "C-C", "radicals_formed": "[CH3] + OCN1C[CH]OCC1", "enthalpy_of_homolysis_kj_per_mol": 376}
{"bond": "C-O", "radicals_formed": "[CH2]N1CCOC(C)C1 + [OH]", "enthalpy_of_homolysis_kj_per_mol": 380}
{"bond": "C-H", "radicals_formed": "CC1CN(CO)[CH]CO1 + [H]", "enthalpy_of_homolysis_kj_per_mol": 388}
{"bond": "C-H", "radicals_formed": "CC1CN([CH]O)CCO1 + [H]", "enthalpy_of_homolysis_kj_per_mol": 394}
{"bond": "C-H", "radicals_formed": "CC1[CH]N(CO)CCO1 + [H]", "enthalpy_of_homolysis_kj_per_mol": 394}
{"bond": "C-H", "radicals_formed": "C[C]1CN(CO)CCO1 + [H]", "enthalpy_of_homolysis_kj_per_mol": 401}
{"bond": "C-H", "radicals_formed": "CC1CN(CO)C[CH]O1 + [H]", "enthalpy_of_homolysis_kj_per_mol": 410}
{"bond": "C-H", "radicals_formed": "[CH2]C1CN(CO)CCO1 + [H]", "enthalpy_of_homolysis_kj_per_mol": 431}
{"bond": "O-H", "radicals_formed": "CC1CN(C[O])CCO1 + [H]", "enthalpy_of_homolysis_kj_per_mol": 440}

## NC(=O)C1NC1Br

{"bond": "C-Br", "radicals_formed": "NC(=O)C1[CH]N1 + [Br]", "enthalpy_of_homolysis_kj_per_mol": 314}
{"bond": "C-C", "radicals_formed": "N[C]=O + BrC1[CH]N1", "enthalpy_of_homolysis_kj_per_mol": 401}
{"bond": "N-H", "radicals_formed": "NC(=O)C1[N]C1Br + [H]", "enthalpy_of_homolysis_kj_per_mol": 413}
{"bond": "C-N", "radicals_formed": "[NH2] + O=[C]C1NC1Br", "enthalpy_of_homolysis_kj_per_mol": 428}
{"bond": "C-H", "radicals_formed": "NC(=O)C1N[C]1Br + [H]", "enthalpy_of_homolysis_kj_per_mol": 431}
{"bond": "C-H", "radicals_formed": "NC(=O)[C]1NC1Br + [H]", "enthalpy_of_homolysis_kj_per_mol": 431}
{"bond": "N-H", "radicals_formed": "[NH]C(=O)C1NC1Br + [H]", "enthalpy_of_homolysis_kj_per_mol": 480}

## O=C1OCCC1[N+](=O)[O-]

{"bond": "C-N", "radicals_formed": "O=C1[CH]CCO1 + O=[N+][O-]", "enthalpy_of_homolysis_kj_per_mol": 213}
{"bond": "C-H", "radicals_formed": "O=C1OCC[C]1[N+](=O)[O-] + [H]", "enthalpy_of_homolysis_kj_per_mol": 406}
{"bond": "C-H", "radicals_formed": "O=C1O[CH]CC1[N+](=O)[O-] + [H]", "enthalpy_of_homolysis_kj_per_mol": 412}
{"bond": "C-H", "radicals_formed": "O=C1OC[CH]C1[N+](=O)[O-] + [H]", "enthalpy_of_homolysis_kj_per_mol": 416}

## NCC1CCCCOC1

{"bond": "C-C", "radicals_formed": "[CH2]N + [CH]1CCCCOC1", "enthalpy_of_homolysis_kj_per_mol": 327}
{"bond": "C-N", "radicals_formed": "[NH2] + [CH2]C1CCCCOC1", "enthalpy_of_homolysis_kj_per_mol": 356}
{"bond": "C-H", "radicals_formed": "N[CH]C1CCCCOC1 + [H]", "enthalpy_of_homolysis_kj_per_mol": 385}
{"bond": "C-H", "radicals_formed": "NCC1[CH]OCCCC1 + [H]", "enthalpy_of_homolysis_kj_per_mol": 391}
{"bond": "C-H", "radicals_formed": "NCC1CCC[CH]OC1 + [H]", "enthalpy_of_homolysis_kj_per_mol": 392}
{"bond": "C-H", "radicals_formed": "NC[C]1CCCCOC1 + [H]", "enthalpy_of_homolysis_kj_per_mol": 397}
{"bond": "C-H", "radicals_formed": "NCC1CC[CH]COC1 + [H]", "enthalpy_of_homolysis_kj_per_mol": 403}
{"bond": "C-H", "radicals_formed": "NCC1[CH]CCCOC1 + [H]", "enthalpy_of_homolysis_kj_per_mol": 404}
{"bond": "C-H", "radicals_formed": "NCC1C[CH]CCOC1 + [H]", "enthalpy_of_homolysis_kj_per_mol": 409}
{"bond": "N-H", "radicals_formed": "[NH]CC1CCCCOC1 + [H]", "enthalpy_of_homolysis_kj_per_mol": 413}